Computed geometry (gas phase, Å, at the energy minimum)

48
C14H24N2O6S2
H 0.8492 -0.3674 3.8721
H -3.5285 0.5667 -0.7958
H -1.4858 -0.6795 4.3804
H 2.7597 -1.9148 -2.7135
C -1.1790 0.1132 3.6994
C 0.1421 -0.2357 3.0415
C 1.0228 0.2369 -1.8825
C 2.0319 -2.4734 -3.2940
C -3.1916 1.0870 -1.6953
H -1.2484 2.6186 -0.9055
C -0.8873 1.5941 -1.0261
H 2.2332 -1.8231 2.7647
C -0.8848 1.4006 4.4691
H -1.7643 2.0251 4.5961
H -3.7523 0.7147 -2.5515
N 0.2786 -1.4278 2.2408
C 0.0198 -0.6240 -2.6481
C 0.7076 1.0226 2.3553
H -3.4003 2.1506 -1.5871
O 0.3583 2.3273 -2.9360
H 2.2743 -3.5337 -3.2867
H 1.9642 0.2956 -2.4288
C -0.8387 0.9742 0.3745
C -1.4168 -0.4987 -2.1260
H 0.0398 -0.3859 -3.7133
S 0.3595 2.3565 3.5068
H 2.6634 1.5320 1.5512
H -0.5051 2.0586 -3.2774
C 0.4881 1.6529 -1.6998
H -0.3289 -1.4082 1.4321
H -2.0986 -0.9339 -2.8539
H 1.1804 2.2279 -1.0913
O 2.2500 -0.4267 1.2553
O 0.2421 1.4034 1.0223
H 1.2314 -0.1992 -0.9033
H 1.9647 -2.1096 -4.3157
H 2.6908 0.5506 3.0390
C 1.6579 -1.5849 1.8638
H -1.5280 -1.0601 -1.1921
O -0.4899 -3.0934 -3.3312
H -1.9571 0.2647 2.9603
H -0.4570 1.1886 5.4467
N -1.7693 0.9089 -1.9554
S 0.4445 -2.3555 -2.5301
O -1.6708 0.2092 0.7941
H 1.7485 -2.3758 1.1276
C 2.1795 0.7175 2.0856
O 0.6004 -2.6869 -1.1384

Structure: CN1C[C@H](S(C)(=O)=O)C[C@@H](O)[C@@H]1C(=O)O[C@]12COCN[C@@H]1CCS2

19
C7H8O4
C 2.4055 -1.1696 -0.6994
H 2.6813 -2.3801 -2.0791
H -3.0846 1.9065 0.9221
H -0.2586 2.6291 -0.1247
H 0.5895 -1.1761 1.3811
H -2.4251 1.6201 -0.7662
C -1.1342 0.8576 0.8488
C -0.9316 2.3511 0.6716
O -0.2549 0.2887 -1.2729
O 0.8718 -2.8857 -1.2533
C 1.0669 -1.9095 -0.5677
H -1.2500 0.4818 1.8540
C -0.4217 -0.0111 -0.1089
C -2.2281 1.7427 0.2877
H -0.8788 2.9393 1.5737
O 2.7170 -0.2709 0.0299
O 3.1738 -1.6496 -1.6714
C 0.0984 -1.3385 0.4215
H -0.7367 -2.0258 0.5534

Structure: O=C(O)C(=O)CC(=O)C1CC1

17
C4H8FNO3
H -1.5736 -0.8952 1.1210
F 1.8853 2.0053 -0.5633
C -1.0559 -0.7974 0.1670
O 0.1792 -0.0810 0.3888
O -0.9697 1.8311 0.7164
H -1.5934 -2.7309 -0.5139
C 1.4231 1.8984 0.7417
N -0.0194 -2.0901 -1.7126
H -1.6771 -0.2155 -0.5121
C 0.0620 1.2152 0.6270
H 0.8197 -1.5288 -1.6533
H -0.0319 -2.6655 0.2788
H 0.4018 3.4316 1.1352
O 1.2976 3.1189 1.3204
C -0.6818 -2.1399 -0.4209
H -0.6160 -1.6581 -2.4056
H 2.1501 1.3020 1.2854

Structure: NCCOC(=O)[C@H](O)F

26
C7H17NSi
C -0.1396 -1.5506 -0.0252
H -2.9480 2.8020 -1.1425
C 0.6831 -0.8389 1.0503
C -0.6755 -0.5878 -1.0820
C 2.0354 -0.3564 0.5314
N 2.8455 -1.4829 0.0718
H -2.3583 0.1065 0.0505
H 0.4685 -2.3233 -0.4944
H 3.7151 -1.1559 -0.3261
C -0.6533 1.2804 0.6058
H 0.4934 0.8498 2.3874
H 0.8939 -1.5608 1.8474
H -0.9885 -2.0452 0.4562
H -2.9677 1.0104 -2.7453
H 1.8992 0.3160 -0.3163
H -1.2883 -1.1391 -1.7983
H -0.9974 2.3532 -2.4659
C -0.1198 0.3118 1.6602
H 2.5169 0.2289 1.3252
H -0.9693 -0.1052 2.2082
H 0.1574 -0.1661 -1.6533
H -1.2484 2.0563 1.0920
H 3.0900 -2.0759 0.8548
C -1.4895 0.5507 -0.4529
Si -2.1360 1.7287 -1.7561
H 0.1811 1.7933 0.1171

Structure: NC[C@@H]1CC[C@H]([SiH3])CC1

26
C7H17NSi
H -1.2916 2.0442 1.2087
H -1.3618 -0.0832 -3.0363
H -0.6009 -0.2132 3.8846
H 1.6727 0.0357 -0.8876
H 1.1223 1.4932 1.1756
C 0.9029 -0.6326 1.0069
H -0.0961 2.1334 3.8352
C -0.9128 0.9833 -0.6325
H 0.3299 0.3639 -3.0039
H -1.9011 1.1931 -1.0486
H 1.2795 -1.6789 -0.8376
Si 0.3513 0.8002 3.3788
H 0.8898 -1.9482 -3.0333
N -0.0398 -1.6541 -3.2994
H -1.1314 -1.1386 -0.8014
C 0.9404 -0.6912 -0.5179
H -0.6729 -2.3832 -2.9974
C -0.3836 -0.3895 -2.6599
H -1.6984 0.3378 1.2608
H 0.2319 -1.4161 1.3762
H -0.2395 1.7625 -1.0063
C -0.9570 1.0545 0.8907
C -0.4184 -0.3713 -1.1322
H 1.8926 -0.8510 1.4136
C 0.4079 0.7287 1.5082
H 1.6840 0.5205 3.9547

Structure: NC[C@@H]1CC[C@@H]([SiH3])CC1

25
C11H12Cl2
Cl 3.7972 0.9939 3.2674
H 0.3216 0.0996 -2.0984
H 1.7937 -1.5057 -0.3576
C 2.6862 -0.4153 1.2478
H 0.0187 2.2840 0.5375
H -0.6409 -1.9850 0.8258
C -1.4638 1.0103 -1.2933
H -3.2526 -0.3801 -1.3867
C 0.7598 1.5209 0.7316
H 3.4383 -1.1615 1.4566
H -0.8188 -1.9956 -1.6536
C 2.6416 0.7523 2.0006
C -1.4869 -1.5285 0.3209
C 0.7788 0.3614 -0.0389
Cl -2.8030 -2.7415 0.3263
C 1.7575 -0.5988 0.2335
H 1.6711 2.6283 2.3415
C -0.2079 0.1265 -1.1434
C -2.2366 -0.2463 -1.7510
H -1.4057 1.8538 -1.9770
H -1.8361 -0.6866 0.9147
H -1.8241 1.3636 -0.3279
H -2.2278 -0.3527 -2.8336
C 1.6875 1.7253 1.7496
C -1.1478 -1.1222 -1.0926

Structure: ClC[C@H]1CC[C@H]1c1ccc(Cl)cc1